Conformers of C[C@H]1CSCCCC[C@H]1/C=C/c1cccc2nnsc12 (calculated, gas phase, atoms numbered as in the SMILES, hydrogens last, ±0.4 kJ/mol):

conformer	shape	relative energy (kJ/mol)
1	C8-C9-C10-C11 -131°; C10-C11-C12-C13 -28°	0.00
2	C8-C9-C10-C11 -5°; C10-C11-C12-C13 28°	2.42
3	C8-C9-C10-C11 -105°; C10-C11-C12-C13 174°	6.79
4	C8-C9-C10-C11 -125°; C10-C11-C12-C13 -26°	6.92
5	C8-C9-C10-C11 -126°; C10-C11-C12-C13 29°	11.77